Geometry (calculated, isolated molecules, Å, at the energy minimum):

29
C10H15O3P
C -0.4503 -1.1931 -1.7400
C -3.0681 -0.5275 -1.0932
O 1.7228 2.2160 1.6505
O 0.8622 -0.0910 1.3709
H -2.6420 -1.3916 0.8248
H -0.2260 2.9811 -0.2078
H -0.9134 1.3816 -0.5644
H 0.2422 -3.1634 0.2048
C -1.2574 -0.5554 -2.6744
C -2.2547 -1.1629 -0.1596
C 1.2002 -1.3876 0.8555
H 3.0468 1.0462 2.7379
C -0.0620 -2.1733 0.5542
H 1.7832 -1.8893 1.6263
H -0.6245 -2.3141 1.4776
C -0.3979 1.9808 0.1834
O 2.0637 0.9982 -0.6007
H 3.7562 1.9204 1.3559
H -0.8593 -0.3150 -3.6501
C -2.5701 -0.2213 -2.3541
P 1.1741 1.2321 0.5384
H -3.1968 0.2756 -3.0809
C 3.0348 1.9744 2.1683
H 1.8195 -1.2635 -0.0314
H 0.5743 -1.4292 -1.9959
H -1.0007 2.0384 1.0864
C -0.9405 -1.5057 -0.4708
H -4.0849 -0.2684 -0.8334
H 3.2687 2.8074 2.8216

Structure: CO[P@@](C)(=O)OCCc1ccccc1

17
C5H6N2O3S
C -1.7968 -0.8309 0.3091
H 2.3345 -0.0924 -1.5486
H 2.7012 -0.5421 0.1521
C -0.5461 -0.5017 0.8681
O -2.5927 -2.5279 1.7368
N -2.0636 -0.1017 -0.7820
C -0.0663 0.4791 0.0326
S 1.4116 1.4167 0.0047
O 1.7443 1.7863 1.3416
H -0.0876 -0.9103 1.7498
H 3.5548 0.8259 -0.6178
O 1.2065 2.4028 -1.0165
C -2.7751 -1.8255 0.7696
H -3.6921 -1.8876 0.1642
H -0.9532 1.3652 -1.6651
N -1.0004 0.6749 -0.9330
C 2.6212 0.2693 -0.5656

Structure: CS(=O)(=O)c1cc(C=O)n[nH]1

55
C20H33NSi
H 2.3636 -0.6566 -1.8390
H 0.2202 5.7695 -2.0124
H -2.1597 -1.0865 2.2598
H -0.5122 3.2788 1.4215
C -2.4080 1.4195 -3.3977
H -1.4205 -0.4226 -2.9333
N -1.5110 3.3944 -2.3866
C -0.0628 -0.7257 -0.4199
H -0.8949 -5.2683 3.7138
C 2.3941 3.4622 -1.3386
H -1.3545 -2.8524 3.5050
H -0.6451 -5.3976 1.9810
H 1.0294 -3.7186 3.8990
C -1.4051 -3.4848 2.6115
H -3.1481 0.9753 -4.0477
C 0.5419 -2.3027 1.5239
H -3.1429 3.4296 -3.6327
C -0.9416 -2.6560 1.4166
H 0.6515 -1.6298 2.3843
C 0.5244 3.2649 1.0816
H -0.6317 -1.3742 -1.0971
H 0.8162 6.1246 -0.3824
H 2.4418 -3.2502 1.8986
H 1.0768 4.0045 1.6648
C 1.3945 -3.5412 1.7855
H 2.4694 3.6891 -2.4033
C -1.4431 0.6479 -2.7726
C -1.0250 -0.2150 0.6466
H 0.9395 2.2840 1.3124
C 0.5506 0.4054 -1.2600
H 2.7675 2.4498 -1.1846
H 1.8724 -0.9336 0.5203
H -1.7227 0.5121 0.2290
C -0.5045 1.2520 -1.9359
Si 0.6348 3.6965 -0.7384
C -1.7930 -1.3819 1.2738
C -0.5640 2.6471 -1.7724
C -2.4032 2.7894 -3.1681
H 1.0328 -0.8138 -2.9873
H -2.4548 -3.7602 2.4832
H 1.1059 1.0415 -0.5662
H -2.6754 -1.6056 0.6701
C 1.5349 -0.1257 -2.3049
H 1.5392 -5.2168 3.1385
H -1.0600 -3.2689 0.5133
C 0.9185 -4.3304 2.9984
C 1.0243 -1.5753 0.2588
C 0.1549 5.4797 -0.9642
C -0.5456 -4.7221 2.8361
H -0.4482 0.3120 1.4119
H 1.9431 0.6928 -2.8969
H 1.4053 -2.3165 -0.4481
H -0.8717 5.6511 -0.6433
H 1.3423 -4.1864 0.9013
H 3.0595 4.1457 -0.8071

Structure: C[C@@H](c1cccnc1[Si](C)(C)C)[C@@H]1CC[C@@H]2CCCC[C@H]2C1

55
C20H33NSi
H -0.4199 0.3360 4.5786
C -0.2113 2.4634 1.8550
H -3.8397 -1.1889 -3.4173
H 1.0207 3.7862 3.9913
C -0.0760 -1.5724 -2.8342
C -0.0719 3.7398 4.0297
H 1.0111 1.1700 3.9942
H -0.2613 -2.7555 1.3794
H 1.8380 -3.0268 -4.9617
C 2.2169 -3.3517 -1.7493
C -0.7957 -0.0998 0.4524
H 3.7781 -0.4605 -2.3124
C -0.6358 1.2105 2.6210
H 0.7131 1.1471 -0.4242
H 0.7248 -1.3419 -0.3627
H 3.4298 -2.3547 -4.5710
H 1.9571 -3.2252 -0.6985
Si 1.8029 -1.8518 -2.7927
H 2.3735 0.5578 -2.6281
C 2.3552 -2.1649 -4.5414
C -1.8840 -1.4453 -4.2718
H -0.4445 3.3121 -0.1133
H -0.5162 -3.5276 -0.1841
H -2.9560 -1.1489 -1.0935
C -0.0820 1.2259 4.0418
C -0.3662 -1.3700 -0.3037
H -1.7158 3.7712 2.6411
H -1.8443 -2.6758 0.6017
C -2.2815 -1.2709 -1.9317
H 2.1335 -1.3106 -5.1799
H 0.8860 2.4484 1.7859
H -1.7336 1.2285 2.6867
C -0.9093 -1.3966 -1.7157
H 2.5706 -0.2139 -1.0544
H -0.2855 4.6069 2.0581
C -2.7816 -1.2924 -3.2227
H -2.2305 -1.4566 -5.2978
H 3.2880 -3.5563 -1.8042
H 0.8627 -0.1079 1.8223
H -0.0640 2.4908 5.7946
C -0.4933 2.4879 4.7916
C -0.7764 2.4313 0.4413
C -0.6216 3.7245 2.6076
H -0.4080 4.6344 4.5562
N -0.5728 -1.5900 -4.0934
H -1.8693 2.4892 0.4989
H -0.5638 -0.9236 2.4465
C -0.2328 -0.0560 1.8726
H -1.8908 -0.1012 0.5320
C -0.3753 1.1628 -0.3011
C 2.7075 -0.3519 -2.1269
C -0.7678 -2.6574 0.4212
H -1.5811 2.4922 4.9123
H 1.6924 -4.2335 -2.1209
H -0.8026 1.1633 -1.3051

Structure: C[C@@H](c1cccnc1[Si](C)(C)C)[C@@H]1CC[C@H]2CCCC[C@@H]2C1

26
C10H15B
C 1.2653 -1.9246 0.5613
C 0.2369 2.2394 -0.9504
H 1.8347 -1.7535 1.4655
C -1.1231 2.9621 1.0360
B 0.0199 0.7666 1.1564
H 2.8333 -3.0258 -0.3979
C -0.6210 -0.5938 1.5954
H -1.5795 1.3170 -0.2631
H -1.7589 -1.2526 -0.7975
H -1.8018 2.6671 1.8374
H -0.7647 -2.5207 -2.6626
C -0.0382 -1.4281 0.4727
C -0.1918 -2.3550 -1.7610
H 0.5504 1.4106 -1.5857
C 1.1004 -2.8588 -1.6537
H -1.7087 -0.6131 1.5468
H 1.5364 -3.4155 -2.4708
C -0.6820 1.7645 0.1748
H -1.6354 3.7029 0.4204
H 1.1357 2.7010 -0.5388
H -0.2843 -0.9710 2.5586
H -0.2617 2.9784 -1.5804
C -0.7523 -1.6403 -0.7098
C 1.8275 -2.6404 -0.4891
H 1.1212 1.0345 1.5456
H -0.2583 3.4490 1.4896

Structure: CC(C)BCc1ccccc1

26
C6H17NOSi
H 2.9640 -2.2379 -1.2629
N -3.1236 2.0360 0.6244
C 0.3811 -2.2235 0.7807
C -0.0648 0.3325 -0.8392
H -3.5736 2.9212 0.4426
C -2.1463 1.7110 -0.4171
C -1.1972 0.6510 0.1176
H -3.8517 1.3352 0.6621
H -2.5953 1.3650 -1.3534
H 1.1055 -2.9506 1.1511
H -1.5660 2.6096 -0.6298
H 1.5203 -2.1149 -2.2676
H 1.8865 0.4904 1.8157
H -0.1652 -1.8276 1.6375
H -0.4870 -0.1113 -1.7466
Si 1.2356 -0.8454 -0.1483
H -1.7776 -0.2657 0.3008
H 2.6549 -0.7685 -2.1832
H 2.9279 0.8593 0.4414
H 3.1880 -0.6239 1.3586
C 2.1794 -1.5585 -1.5994
H -1.3706 1.5531 1.7937
H -0.3263 -2.7572 0.1433
H 0.4239 1.2652 -1.1404
O -0.6439 1.1031 1.3435
C 2.4221 0.0524 0.9747

Structure: C[Si](C)(C)C[C@@H](O)CN